Computed conformers (isolated molecules, atoms numbered as in the SMILES, hydrogens last, from a machine-learned potential, ±0.1 kcal/mol):

CC(=O)Nc1cccnc1[N+](=O)[O-]:

conformer	shape	energy above the lowest (kcal/mol)
1	C1-C2-N4-C5 179°; C2-N4-C5-C6 1°; N9-C10-N11-O12 -4°; hydrogen bond N4-H···O13 1.82 Å	0.00
2	C1-C2-N4-C5 -3°; C2-N4-C5-C6 -42°; N9-C10-N11-O12 -142°; hydrogen bond N4-H···O12 2.03 Å	5.75
3	C1-C2-N4-C5 -178°; C2-N4-C5-C6 131°; N9-C10-N11-O12 133°	6.54

N[C@@H]1C[C@@]2(/C=C/COc3nnsn3)CCCC[C@H]2N1:

conformer	shape	energy above the lowest (kcal/mol)
1	H20-N1-C2-C3 178°; C3-C4-C5-C6 118°; C5-C6-C7-O8 -112°; C6-C7-O8-C9 70°; C7-O8-C9-N10 22°; C3 on C4 equatorial; C5 on C4 axial; N19 on C18 axial	0.00
2	H20-N1-C2-C3 178°; C3-C4-C5-C6 116°; C5-C6-C7-O8 113°; C6-C7-O8-C9 -73°; C7-O8-C9-N10 -17°; C3 on C4 equatorial; C5 on C4 axial; N19 on C18 axial	0.72
3	H20-N1-C2-C3 63°; C3-C4-C5-C6 12°; C5-C6-C7-O8 111°; C6-C7-O8-C9 76°; C7-O8-C9-N10 -179°; C3 on C4 equatorial; C5 on C4 axial; N19 on C18 axial	1.28
4	H20-N1-C2-C3 178°; C3-C4-C5-C6 -111°; C5-C6-C7-O8 -7°; C6-C7-O8-C9 -77°; C7-O8-C9-N10 172°; C3 on C4 equatorial; C5 on C4 axial; N19 on C18 axial	1.40
5	H20-N1-C2-C3 62°; C3-C4-C5-C6 20°; C5-C6-C7-O8 117°; C6-C7-O8-C9 -68°; C7-O8-C9-N10 -20°; C3 on C4 axial; C5 on C4 equatorial; N19 on C18 equatorial	1.69

NC(=O)c1cc(Cl)ccc1C1CC1:

conformer	shape	energy above the lowest (kcal/mol)
1	H14-N1-C2-O3 165°; N1-C2-C4-C5 -44°; C9-C10-C11-C12 34°	0.00
2	H14-N1-C2-O3 171°; N1-C2-C4-C5 149°; C9-C10-C11-C12 -13°	0.29

C[C@@H](c1ccncn1)[C@@H](F)B(O)O:

conformer	shape	energy above the lowest (kcal/mol)
1	C1-C2-C3-C4 -88°; C1-C2-C9-F10 168°; C2-C9-B11-O12 -129°; C9-B11-O12-H22 10°; C9-B11-O13-H23 175°	0.00
2	C1-C2-C3-C4 -111°; C1-C2-C9-F10 53°; C2-C9-B11-O12 58°; C9-B11-O12-H22 179°; C9-B11-O13-H23 0°	2.13
3	C1-C2-C3-C4 51°; C1-C2-C9-F10 169°; C2-C9-B11-O12 63°; C9-B11-O12-H22 177°; C9-B11-O13-H23 1°	3.21
4	C1-C2-C3-C4 -30°; C1-C2-C9-F10 57°; C2-C9-B11-O12 -48°; C9-B11-O12-H22 -175°; C9-B11-O13-H23 174°	7.02
5	C1-C2-C3-C4 16°; C1-C2-C9-F10 -63°; C2-C9-B11-O12 -126°; C9-B11-O12-H22 -179°; C9-B11-O13-H23 178°	7.65